Computed geometry (isolated molecules, Å, at the energy minimum)

27
C11H12ClNO2
O -2.00 1.49 -1.11
C -0.36 0.14 -3.37
H 0.53 -0.50 -0.23
Cl 2.60 -1.94 4.56
C -0.15 0.49 1.94
H 0.52 -0.01 -5.29
H -1.07 -0.76 -5.16
C -0.18 -0.05 -0.90
C 2.01 0.17 2.99
H 0.27 -1.45 -2.34
C 1.54 -1.01 3.56
O -0.77 1.30 -3.40
C 0.25 -1.45 3.34
H -0.81 2.33 1.07
C -0.11 -0.62 -4.65
C -0.59 -0.70 2.53
H -0.10 -2.37 3.80
N -0.10 -0.53 -2.23
H -1.60 -1.04 2.35
H -1.70 1.53 -2.05
C 1.15 0.91 2.18
H 3.02 0.50 3.18
H 0.36 -1.58 -4.49
C -1.06 1.27 1.03
C -1.05 0.85 -0.41
H 1.51 1.83 1.74
H -2.09 1.19 1.37
SMILES: CC(=O)N/C=C(\O)Cc1ccc(Cl)cc1

16
C6H6ClNO2
C -0.40 1.48 1.73
Cl 0.40 -2.84 -3.02
H 0.92 -0.56 -2.76
C -1.27 1.84 2.82
H -1.54 -0.20 1.16
H 1.87 -1.59 -1.68
O 1.23 0.72 -0.39
C 0.88 -1.40 -2.07
O 0.64 2.28 1.57
H 1.15 1.92 0.80
N -1.99 2.11 3.68
C -0.67 0.40 0.96
C 0.22 0.05 -0.14
H -0.19 -2.03 -0.31
C -0.13 -1.16 -0.97
H -1.13 -1.02 -1.38
SMILES: N#C/C(O)=C/C(=O)CCCl

16
C6H6ClNO2
C -0.86 -0.76 1.95
C 0.01 -0.06 -0.26
C -1.47 -1.97 1.45
H 0.32 1.99 -0.78
C -0.19 0.12 1.19
H 1.79 1.10 -0.47
H 1.48 -0.18 -2.61
O -1.01 -0.55 3.27
C 0.81 1.03 -0.95
H 0.22 1.00 1.68
Cl 1.91 2.05 -3.19
O -0.44 -1.01 -0.87
H -1.51 -1.27 3.66
H -0.01 0.72 -2.92
C 0.96 0.75 -2.43
N -2.01 -2.97 1.25
SMILES: N#C/C(O)=C\C(=O)CCCl

13
C3H8O2
C 0.04 -0.29 -0.99
C 1.03 0.33 1.22
O -1.25 -0.28 1.03
H 0.83 0.23 -1.53
H 0.34 -1.33 -0.82
H -1.14 -0.81 -2.46
H 1.86 0.85 0.75
C -0.20 0.38 0.35
O -1.19 -0.24 -1.70
H -1.97 -0.37 0.40
H 1.32 -0.70 1.41
H -0.48 1.42 0.15
H 0.82 0.81 2.18
SMILES: C[C@H](O)CO